Conformers (calculated, isolated molecules, atoms numbered as in the SMILES, hydrogens last, ±0.004 eV)

**NCOC(=O)[C@H](O)c1ccccc1**

| conformer | shape | energy above the lowest (eV) |
| --- | --- | --- |
| 1 | H14-N1-C2-O3 -61°; N1-C2-O3-C4 177°; C2-O3-C4-O5 3°; O3-C4-C6-O7 -171°; C4-C6-O7-H19 -5°; hydrogen bond O7-H···O5 2.02 Å | 0.000 |
| 2 | H14-N1-C2-O3 62°; N1-C2-O3-C4 173°; C2-O3-C4-O5 3°; O3-C4-C6-O7 -173°; C4-C6-O7-H19 -4°; hydrogen bond O7-H···O5 2.02 Å | 0.001 |
| 3 | H14-N1-C2-O3 60°; N1-C2-O3-C4 72°; C2-O3-C4-O5 0°; O3-C4-C6-O7 32°; C4-C6-O7-H19 -39° | 0.039 |
| 4 | H14-N1-C2-O3 62°; N1-C2-O3-C4 180°; C2-O3-C4-O5 2°; O3-C4-C6-O7 -154°; C4-C6-O7-H19 -34°; hydrogen bond O7-H···O5 2.20 Å | 0.097 |
| 5 | H14-N1-C2-O3 61°; N1-C2-O3-C4 177°; C2-O3-C4-O5 0°; O3-C4-C6-O7 32°; C4-C6-O7-H19 -39° | 0.105 |

**O=C(O)[C@H](O)C(=O)OCCc1ccccc1**

| conformer | shape | energy above the lowest (eV) |
| --- | --- | --- |
| 1 | O1-C2-O3-H17 10°; O1-C2-C4-O5 2°; C2-C4-O5-H19 -9°; C2-C4-C6-O7 -123°; C4-C6-O8-C9 -169°; hydrogen bond O5-H···O1 2.07 Å | 0.000 |
| 2 | O1-C2-O3-H17 -7°; O1-C2-C4-O5 -121°; C2-C4-O5-H19 -107°; C2-C4-C6-O7 119°; C4-C6-O8-C9 167°; hydrogen bond O5-H···O7 2.08 Å | 0.005 |
| 3 | O1-C2-O3-H17 177°; O1-C2-C4-O5 -174°; C2-C4-O5-H19 -119°; C2-C4-C6-O7 114°; C4-C6-O8-C9 179°; hydrogen bond O3-H···O5 1.90 Å; hydrogen bond O5-H···O7 1.99 Å | 0.091 |
| 4 | O1-C2-O3-H17 1°; O1-C2-C4-O5 23°; C2-C4-O5-H19 -59°; C2-C4-C6-O7 90°; C4-C6-O8-C9 176° | 0.095 |

**O=C(O)[C@H](O)C(=O)OCCl**

| conformer | shape | energy above the lowest (eV) |
| --- | --- | --- |
| 1 | O1-C2-O3-H11 179°; O1-C2-C4-O5 180°; C2-C4-O5-H13 -113°; C2-C4-C6-O7 108°; C4-C6-O8-C9 178°; hydrogen bond O3-H···O5 1.91 Å; hydrogen bond O5-H···O7 2.03 Å | 0.000 |
| 2 | O1-C2-O3-H11 170°; O1-C2-C4-O5 -11°; C2-C4-O5-H13 9°; C2-C4-C6-O7 -48°; C4-C6-O8-C9 177°; hydrogen bond O3-H···O7 1.85 Å; hydrogen bond O5-H···O1 2.01 Å | 0.024 |
| 3 | O1-C2-O3-H11 0°; O1-C2-C4-O5 -125°; C2-C4-O5-H13 -102°; C2-C4-C6-O7 116°; C4-C6-O8-C9 174°; hydrogen bond O5-H···O7 2.13 Å | 0.058 |
| 4 | O1-C2-O3-H11 1°; O1-C2-C4-O5 9°; C2-C4-O5-H13 -23°; C2-C4-C6-O7 80°; C4-C6-O8-C9 176°; hydrogen bond O5-H···O1 2.15 Å | 0.116 |

**O=C(O)COC(=O)[C@H](O)Br**

| conformer | shape | energy above the lowest (eV) |
| --- | --- | --- |
| 1 | O1-C2-O3-H11 1°; O1-C2-C4-O5 -1°; C2-C4-O5-C6 -76°; C4-O5-C6-O7 -2°; O5-C6-C8-O9 -161°; hydrogen bond O9-H···O7 2.16 Å | 0.000 |
| 2 | O1-C2-O3-H11 0°; O1-C2-C4-O5 3°; C2-C4-O5-C6 73°; C4-O5-C6-O7 4°; O5-C6-C8-O9 -158°; hydrogen bond O9-H···O7 2.19 Å | 0.036 |
| 3 | O1-C2-O3-H11 0°; O1-C2-C4-O5 6°; C2-C4-O5-C6 74°; C4-O5-C6-O7 2°; O5-C6-C8-O9 36° | 0.092 |
| 4 | O1-C2-O3-H11 1°; O1-C2-C4-O5 -165°; C2-C4-O5-C6 -171°; C4-O5-C6-O7 4°; O5-C6-C8-O9 -159°; hydrogen bond O9-H···O7 2.18 Å | 0.110 |
| 5 | O1-C2-O3-H11 0°; O1-C2-C4-O5 -3°; C2-C4-O5-C6 -75°; C4-O5-C6-O7 -4°; O5-C6-C8-O9 33° | 0.122 |